## Conformers, computed (isolated molecules, atoms numbered as in the SMILES, hydrogens last, ±0.4 kJ/mol)

### C=C[C@H](S/C=C\c1ccc(C#N)cc1)C1CCC1

conformer: shape | ΔE (kJ/mol)
- 1: C1-C2-C3-S4 119°; C2-C3-S4-C5 -60°; C3-S4-C5-C6 -174°; C5-C6-C7-C8 2°; C2-C3-C15-C16 -68° | 0.0
- 2: C1-C2-C3-S4 -118°; C2-C3-S4-C5 64°; C3-S4-C5-C6 168°; C5-C6-C7-C8 -162°; C2-C3-C15-C16 -69° | 1.3
- 3: C1-C2-C3-S4 -118°; C2-C3-S4-C5 63°; C3-S4-C5-C6 -175°; C5-C6-C7-C8 164°; C2-C3-C15-C16 175° | 4.1
- 4: C1-C2-C3-S4 -119°; C2-C3-S4-C5 61°; C3-S4-C5-C6 -174°; C5-C6-C7-C8 163°; C2-C3-C15-C16 49° | 5.4
- 5: C1-C2-C3-S4 -119°; C2-C3-S4-C5 163°; C3-S4-C5-C6 173°; C5-C6-C7-C8 1°; C2-C3-C15-C16 -61° | 6.9

### C=C[C@H](S/C=C\c1ccc(C#N)cc1)[N+](=O)[O-]

- 1: C1-C2-C3-S4 -119°; C2-C3-S4-C5 170°; C3-S4-C5-C6 -165°; C5-C6-C7-C8 -27°; C2-C3-N15-O16 39° | 0.0
- 2: C1-C2-C3-S4 -119°; C2-C3-S4-C5 174°; C3-S4-C5-C6 163°; C5-C6-C7-C8 28°; C2-C3-N15-O16 42° | 0.0
- 3: C1-C2-C3-S4 -117°; C2-C3-S4-C5 175°; C3-S4-C5-C6 169°; C5-C6-C7-C8 -156°; C2-C3-N15-O16 43° | 0.0
- 4: C1-C2-C3-S4 -120°; C2-C3-S4-C5 172°; C3-S4-C5-C6 -171°; C5-C6-C7-C8 -21°; C2-C3-N15-O16 41° | 0.1
- 5: C1-C2-C3-S4 -118°; C2-C3-S4-C5 -172°; C3-S4-C5-C6 -49°; C5-C6-C7-C8 -49°; C2-C3-N15-O16 -119° | 6.8

### C=C[C@H](S/C=C\c1ccc(C)cc1)C(C)C

- 1: C1-C2-C3-S4 -114°; C2-C3-S4-C5 64°; C3-S4-C5-C6 164°; C5-C6-C7-C8 -158°; C2-C3-C14-C15 -178° | 0.0
- 2: C1-C2-C3-S4 -118°; C2-C3-S4-C5 65°; C3-S4-C5-C6 166°; C5-C6-C7-C8 19°; C2-C3-C14-C15 57° | 0.3
- 3: C1-C2-C3-S4 -120°; C2-C3-S4-C5 63°; C3-S4-C5-C6 -176°; C5-C6-C7-C8 -16°; C2-C3-C14-C15 -69° | 0.8
- 4: C1-C2-C3-S4 -117°; C2-C3-S4-C5 69°; C3-S4-C5-C6 163°; C5-C6-C7-C8 -157°; C2-C3-C14-C15 67° | 2.4
- 5: C1-C2-C3-S4 -112°; C2-C3-S4-C5 61°; C3-S4-C5-C6 47°; C5-C6-C7-C8 -146°; C2-C3-C14-C15 -177° | 5.5

### C=C[C@H](S/C=C/c1ccc(C)cc1)C(F)(F)F

- 1: C1-C2-C3-S4 -112°; C2-C3-S4-C5 -48°; C3-S4-C5-C6 131°; C5-C6-C7-C8 167°; C2-C3-C14-F15 62° | 0.0
- 2: C1-C2-C3-S4 -113°; C2-C3-S4-C5 -48°; C3-S4-C5-C6 133°; C5-C6-C7-C8 170°; C2-C3-C14-F15 -56° | 0.1
- 3: C1-C2-C3-S4 -113°; C2-C3-S4-C5 -47°; C3-S4-C5-C6 135°; C5-C6-C7-C8 -1°; C2-C3-C14-F15 62° | 0.5
- 4: C1-C2-C3-S4 -108°; C2-C3-S4-C5 76°; C3-S4-C5-C6 -131°; C5-C6-C7-C8 -161°; C2-C3-C14-F15 -175° | 1.4
- 5: C1-C2-C3-S4 -122°; C2-C3-S4-C5 156°; C3-S4-C5-C6 -141°; C5-C6-C7-C8 3°; C2-C3-C14-F15 178° | 1.6

### C=C[C@H](S/C=C/c1ccc(Cl)cc1)P(C)C

- 1: C1-C2-C3-S4 -119°; C2-C3-S4-C5 66°; C3-S4-C5-C6 153°; C5-C6-C7-C8 169°; C2-C3-P14-C15 -65° | 0.0
- 2: C1-C2-C3-S4 -123°; C2-C3-S4-C5 -62°; C3-S4-C5-C6 151°; C5-C6-C7-C8 -9°; C2-C3-P14-C15 -66° | 1.8
- 3: C1-C2-C3-S4 -125°; C2-C3-S4-C5 60°; C3-S4-C5-C6 153°; C5-C6-C7-C8 171°; C2-C3-P14-C15 46° | 2.7
- 4: C1-C2-C3-S4 15°; C2-C3-S4-C5 69°; C3-S4-C5-C6 153°; C5-C6-C7-C8 -9°; C2-C3-P14-C15 -177° | 3.7
- 5: C1-C2-C3-S4 -122°; C2-C3-S4-C5 -77°; C3-S4-C5-C6 -152°; C5-C6-C7-C8 5°; C2-C3-P14-C15 -72° | 4.7

### C=C[C@H](S/C=C\c1ccc(Cl)cc1)P(C)C

- 1: C1-C2-C3-S4 -120°; C2-C3-S4-C5 67°; C3-S4-C5-C6 162°; C5-C6-C7-C8 -157°; C2-C3-P14-C15 -65° | 0.0
- 2: C1-C2-C3-S4 -131°; C2-C3-S4-C5 56°; C3-S4-C5-C6 -169°; C5-C6-C7-C8 159°; C2-C3-P14-C15 -61° | 2.5
- 3: C1-C2-C3-S4 -122°; C2-C3-S4-C5 -70°; C3-S4-C5-C6 -175°; C5-C6-C7-C8 -14°; C2-C3-P14-C15 -71° | 4.0
- 4: C1-C2-C3-S4 -123°; C2-C3-S4-C5 -72°; C3-S4-C5-C6 -166°; C5-C6-C7-C8 -23°; C2-C3-P14-C15 -71° | 4.3
- 5: C1-C2-C3-S4 -121°; C2-C3-S4-C5 61°; C3-S4-C5-C6 46°; C5-C6-C7-C8 39°; C2-C3-P14-C15 -166° | 6.0